Enthalpies of isomers (calculated, gas phase, 298.15 K, from a machine-learned potential, ±0.9 kJ/mol):

C6H9BO3:

{"isomer": "C=C(/C=C\\[C@@H]1CO1)B(O)O", "delta_h_relative_to_the_lowest_isomer_listed_kj_per_mol": 11}
{"isomer": "C=C(/C=C/[C@@H]1CO1)B(O)O", "delta_h_relative_to_the_lowest_isomer_listed_kj_per_mol": 0}

C5H10N2O3S:

{"isomer": "C[S@@](=O)/C=N/OC(=O)CCN", "delta_h_relative_to_the_lowest_isomer_listed_kj_per_mol": 2}
{"isomer": "C[S@@](=O)/C=N\\OC(=O)CCN", "delta_h_relative_to_the_lowest_isomer_listed_kj_per_mol": 0}

C17H19N5O:

{"isomer": "C[C@@H](CNO)c1cccnc1C#C[C@@H]1CCCc2ncnnc21", "delta_h_relative_to_the_lowest_isomer_listed_kj_per_mol": 2}
{"isomer": "C[C@@H](CNO)c1cccnc1C#C[C@H]1CCCc2ncnnc21", "delta_h_relative_to_the_lowest_isomer_listed_kj_per_mol": 0}